Tautomers, computed (isolated molecules, 298.15 K, machine-learned potential, ±0.7 kcal/mol):

| tautomer A | tautomer B | ΔH (A to B) (kcal/mol) | ΔG (A to B) (kcal/mol) | B at equilibrium (%) |
| --- | --- | --- | --- | --- |
| CC(=O)NCC(=O)C=C(O)C1CO1 | CC(=O)NCC(O)=CC(=O)C1CO1 | 5.8 | 5.7 | <1 |
| CC(=O)NCC(=O)C=C(O)C1CO1 | CC(=O)NCC(=O)CC(=O)C1CO1 | 4.3 | 3.8 | <1 |
| CC(=O)NCC(=O)C=C(O)C1CO1 | C=C(O)NCC(=O)CC(=O)C1CO1 | 26.4 | 27.2 | <1 |
| CC(=O)NCC(=O)C=C(O)C1CO1 | C=C(O)NCC(O)=CC(=O)C1CO1 | 26.3 | 27.5 | <1 |
| CC(=O)NCC(=O)C=C(O)c1ccc(C)cc1 | CC(O)=NC=C(O)CC(=O)c1ccc(C)cc1 | 20.7 | 20.8 | <1 |
| CC(=O)NCC(=O)C=C(O)c1ccc(C)cc1 | C=c1ccc(=C(O)CC(=O)CNC(C)=O)cc1 | 30.6 | 32.6 | <1 |
| CC(=O)NCC(=O)C=C(O)c1ccc(C)cc1 | C=C1C=CC(C(=O)C=C(O)CNC(C)=O)C=C1 | 32.9 | 33.7 | <1 |
| CC(=O)NCC(=O)C=C(O)c1ccc(C)cc1 | C=C1C=CC(C(=O)CC(=O)CNC(=C)O)C=C1 | 59.0 | 60.5 | <1 |